# Geometry and vibrations, computed (gas phase, Å, at the energy minimum)

## Nc1cc[nH]c(=O)n1, C4H5N3O

13
Nc1cc[nH]c(=O)n1
C -1.50 0.86 0.07
H -0.76 2.43 -1.02
H 1.44 1.65 -1.40
N -0.49 1.53 -0.65
C 0.04 -0.84 0.40
H 1.25 -2.39 1.00
C 0.75 1.04 -0.83
C 1.08 -0.17 -0.32
N -1.16 -0.36 0.59
H 2.06 -0.60 -0.46
N 0.30 -2.07 0.91
H -0.39 -2.46 1.53
O -2.59 1.38 0.18

Harmonic vibrations (cm^-1): 131, 203, 270, 358, 399, 528, 536, 546, 576, 629, 729, 772, 777, 792, 939, 971, 993, 1113, 1126, 1218, 1272, 1365, 1453, 1515, 1587, 1641, 1702, 1776, 3216, 3239, 3609, 3640, 3747
Zero-point energy: 259.4 kJ/mol
Entropy at 298.15 K (vibrations below 60 cm^-1 counted as 60): 337.8 J/(mol K)
Rotational constants (GHz): 3.904, 2.038, 1.340

## OB(O)COCCc1ccccc1, C9H13BO3

26
OB(O)COCCc1ccccc1
C -1.47 0.14 -1.22
H -0.56 -1.05 -4.26
C -0.51 -2.17 -2.43
H -1.85 1.03 -0.75
H 3.30 3.76 1.19
H 2.27 0.21 1.85
O 0.29 0.63 1.39
C -1.24 -0.99 -0.44
H -1.82 -1.92 1.40
C -1.44 -0.96 1.05
H 1.41 1.15 3.06
H 0.61 -1.40 1.57
C -0.75 -2.15 -1.06
H -0.57 -3.03 -0.47
O 3.09 2.99 1.73
C -0.16 -0.65 1.80
H -0.33 -0.66 2.88
C 1.52 1.01 1.98
H -0.14 -3.07 -2.90
B 2.01 2.32 1.25
C -1.23 0.12 -2.59
H 0.63 2.16 -0.05
C -0.75 -1.04 -3.20
O 1.35 2.76 0.14
H -2.19 -0.20 1.30
H -1.42 1.00 -3.18

Harmonic vibrations (cm^-1): 19, 31, 39, 85, 109, 139, 170, 230, 300, 352, 357, 412, 456, 468, 508, 508, 589, 597, 629, 678, 712, 764, 784, 805, 859, 869, 917, 927, 987, 995, 1005, 1020, 1024, 1046, 1050, 1073, 1078, 1112, 1169, 1172, 1198, 1225, 1234, 1244, 1272, 1294, 1334, 1360, 1373, 1405, 1432, 1472, 1483, 1487, 1489, 1522, 1534, 1633, 1654, 2980, 2985, 3020, 3027, 3051, 3100, 3165, 3171, 3186, 3195, 3207, 3788, 3861
Zero-point energy: 564.8 kJ/mol
Entropy at 298.15 K (vibrations below 60 cm^-1 counted as 60): 471.7 J/(mol K)
Rotational constants (GHz): 1.321, 0.422, 0.359

## NC(=O)COC(=O)c1cccc(C(=O)O)c1, C10H9NO5

25
NC(=O)COC(=O)c1cccc(C(=O)O)c1
O 2.37 -0.85 -2.37
N -1.13 -3.50 0.69
O 3.44 1.09 -2.75
H -3.36 -1.28 1.11
C 1.65 1.11 -1.22
H 2.64 2.99 -1.50
C 1.84 2.47 -0.99
H 3.92 0.49 -3.33
O -1.34 -0.89 0.84
H -2.38 -1.35 2.57
H -0.46 -2.85 0.33
C -2.39 -1.58 1.51
O -2.10 1.01 1.77
C -1.31 0.44 1.06
C -0.20 1.11 0.33
C 0.62 0.43 -0.56
H 0.48 -0.62 -0.76
C -0.00 2.48 0.55
H -0.66 2.98 1.25
H 1.17 4.20 0.08
C 2.50 0.33 -2.15
H -1.00 -4.48 0.56
C 1.02 3.15 -0.10
C -2.24 -3.08 1.33
O -3.09 -3.82 1.77

Harmonic vibrations (cm^-1): 17, 37, 54, 57, 62, 116, 152, 163, 207, 246, 268, 271, 336, 356, 423, 435, 460, 516, 522, 544, 571, 602, 639, 666, 684, 690, 742, 790, 798, 843, 878, 941, 953, 972, 1017, 1018, 1027, 1036, 1100, 1110, 1116, 1150, 1185, 1212, 1260, 1292, 1325, 1347, 1374, 1395, 1421, 1476, 1490, 1521, 1618, 1637, 1657, 1777, 1789, 1800, 3089, 3144, 3200, 3215, 3224, 3232, 3614, 3756, 3777
Zero-point energy: 486.9 kJ/mol
Entropy at 298.15 K (vibrations below 60 cm^-1 counted as 60): 518.9 J/(mol K)
Rotational constants (GHz): 0.865, 0.279, 0.212